A distorted molecule, calculated positions (Å) and forces (eV/Å, ±0.009). Atoms in the order of the SMILES, hydrogens last

CS(=O)(=O)C1=CCC[C@H]1C#N

Energy above the relaxed shape: 6.277 eV

atom x y z Fx Fy Fz
C1 -0.964 1.909 -1.653 -0.187 2.735 -2.989
S2 -1.739 1.134 -0.361 2.432 0.054 5.756
O3 -1.864 2.052 0.807 0.237 -1.283 -2.902
O4 -2.835 0.361 -0.757 -1.915 -0.686 -1.274
C5 -0.512 -0.096 0.213 0.441 -1.446 -1.829
C6 -0.575 -1.413 -0.205 -0.493 3.261 2.156
C7 0.498 -2.151 0.430 1.103 -0.392 3.075
C8 1.167 -1.123 1.563 2.469 -4.780 -3.679
C9 0.845 0.121 0.971 -2.138 5.633 -2.174
C10 1.842 0.886 -0.041 -36.796 -19.320 33.970
N11 2.512 1.198 -0.631 35.401 17.113 -31.619
H12 -0.864 1.421 -2.636 -0.370 -0.737 0.821
H13 0.024 2.289 -1.441 0.178 -0.028 0.700
H14 -1.584 2.819 -1.925 0.482 -0.854 0.646
H15 -1.377 -1.802 -0.763 -0.696 -0.477 -0.700
H16 1.177 -2.438 -0.306 1.650 -0.415 -1.194
H17 0.300 -3.060 0.989 -0.751 -0.190 -0.271
H18 0.838 -1.395 2.525 -0.904 0.393 0.990
H19 2.258 -1.322 1.532 -0.514 0.105 0.207
H20 0.565 0.779 1.763 0.372 1.313 0.313

Bond to hydrogen, length, relaxed length, force on H away from its neighbour:
C1–H12 1.102 1.086 -0.440
C1–H13 1.080 1.087 0.291
C1–H14 1.134 1.088 -1.104
C6–H15 1.052 1.079 1.079
C7–H16 1.042 1.093 2.033
C7–H17 1.085 1.088 0.157
C8–H18 1.052 1.087 1.086
C8–H19 1.109 1.087 -0.530
C9–H20 1.067 1.089 0.944